Computed reaction energies (gas phase, 298.15 K, ±0.6 kcal/mol):

reaction: type | ΔH (kcal/mol)
COCC=CC=[N+]=[N-] + Br (hydrogen bromide) → COCCC(Br)C=[N+]=[N-]: addition of hydrogen bromide to the C=C bond | -15.0
COCC=CC=[N+]=[N-] + Br (hydrogen bromide) → COCC(Br)CC=[N+]=[N-]: addition of hydrogen bromide to the C=C bond | -13.7
COCC=CC=[N+]=[N-] + O (water) → COCC=CCO + N#N (nitrogen): exchange of diazo nitrogen for water | -52.0
COCC=CC=[N+]=[N-] + [H][H] (hydrogen) → COCCCC=[N+]=[N-]: hydrogenation of the C=C bond | -25.6
COCC=CCB(O)O + ClCl (chlorine) → COCC=CC(Cl)B(O)O + Cl (hydrogen chloride): chlorination of a saturated carbon | -24.8
COCC=CCB(O)O + Br (hydrogen bromide) → COCCC(Br)CB(O)O: addition of hydrogen bromide to the C=C bond | -16.0
COCC=CCB(O)O + [H][H] (hydrogen) → COCCCCB(O)O: hydrogenation of the C=C bond | -27.4
COCC=CCB(O)O + O (water) → COCC(O)CCB(O)O: addition of water to the C=C bond | -9.7